# Calculated geometry (isolated molecules, Å, at the energy minimum)

25
C11H9ClO4
Cl 0.783 -1.031 -4.650
C 0.308 -1.978 1.899
C -0.008 1.281 -0.862
O -2.282 0.201 1.401
O 0.633 -1.789 0.757
C -0.773 -1.214 2.615
H -1.274 2.383 0.473
O 0.912 1.019 2.306
H 1.521 -3.371 2.144
C -1.163 -0.001 1.807
H 2.128 1.422 -0.702
C 0.479 -0.140 -3.196
C 1.550 0.345 -2.458
H -1.648 -0.314 -3.377
H 2.561 0.165 -2.793
H -0.405 -0.915 3.595
H 0.451 2.822 0.578
C -0.830 0.073 -2.788
C 1.298 1.052 -1.291
C -1.066 0.783 -1.617
C -0.254 2.005 0.442
O 0.858 -2.919 2.682
H -1.645 -1.853 2.743
H -2.083 0.940 -1.283
C -0.052 1.034 1.576
SMILES: O=C(O)CC(=O)C(=O)Cc1ccc(Cl)cc1